# Enthalpies of homolysis, computed (isolated molecules, 298.15 K, some bonds left out, ±2 kJ/mol)

## C#CC1CCCC(C(C)=O)N1

bond: radicals formed | enthalpy of homolysis (kJ/mol)
C-C: C#CC1CCC[CH]N1 + acetyl radical, C[C]=O | 322.2
C-H: C#C[C]1CCCC(C(C)=O)N1 + hydrogen atom, [H] | 342.1
C-C: C#CC1CCCC([C]=O)N1 + methyl radical, [CH3] | 355.8
C-H: C#CC1CCCC(C([CH2])=O)N1 + hydrogen atom, [H] | 403.7
N-H: C#CC1CCCC(C(C)=O)[N]1 + hydrogen atom, [H] | 405.0
C-H: C#CC1C[CH]CC(C(C)=O)N1 + hydrogen atom, [H] | 416.0
C-H: C#CC1[CH]CCC(C(C)=O)N1 + hydrogen atom, [H] | 424.1
C-H: C#CC1CC[CH]C(C(C)=O)N1 + hydrogen atom, [H] | 424.7
C-C: [C]#C + CC(=O)C1CCC[CH]N1 | 489.8
C-H: [C]#CC1CCCC(C(C)=O)N1 + hydrogen atom, [H] | 551.8

## COC1CCCC(O)C1

C-O: methyl radical, [CH3] + [O]C1CCCC(O)C1 | 345.5
C-O: methoxy radical, C[O] + OC1C[CH]CCC1 | 360.7
C-H: COC1CCC[C](O)C1 + hydrogen atom, [H] | 393.3
C-H: CO[C]1CCCC(O)C1 + hydrogen atom, [H] | 397.6
C-H: [CH2]OC1CCCC(O)C1 + hydrogen atom, [H] | 399.5
C-O: COC1C[CH]CCC1 + hydroxyl radical, [OH] | 399.9
C-H: COC1[CH]CCC(O)C1 + hydrogen atom, [H] | 409.5
C-H: COC1C[CH]CC(O)C1 + hydrogen atom, [H] | 414.1
C-H: COC1CC[CH]C(O)C1 + hydrogen atom, [H] | 417.5
C-H: COC1[CH]C(O)CCC1 + hydrogen atom, [H] | 420.0
O-H: COC1CCCC([O])C1 + hydrogen atom, [H] | 443.1

## C#Cc1ccccc1OC

C-O: C#Cc1ccccc1[O] + methyl radical, [CH3] | 268.6
C-H: C#Cc1ccccc1O[CH2] + hydrogen atom, [H] | 409.4
C-O: C#Cc1[c]cccc1 + methoxy radical, C[O] | 427.7
C-H: C#Cc1cc[c]cc1OC + hydrogen atom, [H] | 471.2
C-H: C#Cc1ccc[c]c1OC + hydrogen atom, [H] | 471.5
C-H: C#Cc1c[c]ccc1OC + hydrogen atom, [H] | 476.3
C-H: C#Cc1[c]cccc1OC + hydrogen atom, [H] | 476.4
C-H: [C]#Cc1ccccc1OC + hydrogen atom, [H] | 541.8
C-C: [C]#C + COc1[c]cccc1 | 580.7

## CC(=O)Nc1ccccc1-c1ccccc1

C-N: acetyl radical, C[C]=O + [NH]c1ccccc1-c1ccccc1 | 345.7
C-C: methyl radical, [CH3] + O=[C]Nc1ccccc1-c1ccccc1 | 368.0
N-H: CC(=O)[N]c1ccccc1-c1ccccc1 + hydrogen atom, [H] | 403.1
C-H: [CH2]C(=O)Nc1ccccc1-c1ccccc1 + hydrogen atom, [H] | 407.5
C-N: CC([NH])=O + [c]1ccccc1-c1ccccc1 | 456.1
C-H: CC(=O)Nc1ccccc1-c1[c]cccc1 + hydrogen atom, [H] | 468.4
C-H: CC(=O)Nc1ccccc1-c1c[c]ccc1 + hydrogen atom, [H] | 469.5
C-H: CC(=O)Nc1c[c]ccc1-c1ccccc1 + hydrogen atom, [H] | 471.3
C-H: CC(=O)Nc1ccccc1-c1cc[c]cc1 + hydrogen atom, [H] | 472.4
C-H: CC(=O)Nc1ccc[c]c1-c1ccccc1 + hydrogen atom, [H] | 473.0
C-H: CC(=O)Nc1[c]cccc1-c1ccccc1 + hydrogen atom, [H] | 473.4
C-H: CC(=O)Nc1cc[c]cc1-c1ccccc1 + hydrogen atom, [H] | 474.1
C-C: CC(=O)Nc1[c]cccc1 + phenyl radical, [c]1ccccc1 | 492.5

## C=C(C)C=CC(=C)[SiH3]

C-Si: C=[C]C=CC(=C)C + [SiH3] | 352.2
C-C: C=[C]C=CC(=C)[SiH3] + methyl radical, [CH3] | 368.1
C-H: [CH2]C(=C)C=CC(=C)[SiH3] + hydrogen atom, [H] | 380.6
Si-H: C=C(C)C=CC(=C)[SiH2] + hydrogen atom, [H] | 380.8
C-H: C=C([SiH3])[C]=CC(=C)C + hydrogen atom, [H] | 423.4
C-H: C=C(C)[C]=CC(=C)[SiH3] + hydrogen atom, [H] | 433.5
C-C: [CH]=CC(=C)C + C=[C][SiH3] | 454.2
C-H: [CH]=C([SiH3])C=CC(=C)C + hydrogen atom, [H] | 455.8
C-H: [CH]=C(C)C=CC(=C)[SiH3] + hydrogen atom, [H] | 471.9
C-C: C=[C]C + [CH]=CC(=C)[SiH3] | 478.8

## CC(C)(C)C=CBr

C-C: methyl radical, [CH3] + C[C](C)C=CBr | 303.6
C-Br: [CH]=CC(C)(C)C + bromine atom, [Br] | 335.2
C-C: tert-butyl radical, C[C](C)C + [CH]=CBr | 406.9
C-H: [CH2]C(C)(C)C=CBr + hydrogen atom, [H] | 428.5
C-H: CC(C)(C)[C]=CBr + hydrogen atom, [H] | 443.6
C-H: CC(C)(C)C=[C]Br + hydrogen atom, [H] | 453.3

## C=CC(CO)CCCO

C-C: C=C[CH]CCCO + [CH2]O | 294.1
C-C: C=C[CH]CO + [CH2]CCO | 314.1
C-H: C=C[C](CO)CCCO + hydrogen atom, [H] | 344.8
C-C: [CH2]CC(C=C)CO + [CH2]O | 353.9
C-C: [CH2]C(C=C)CO + [CH2]CO | 368.8
C-H: C=CC(CO)CC[CH]O + hydrogen atom, [H] | 390.0
C-H: C=CC([CH]O)CCCO + hydrogen atom, [H] | 391.2
C-O: [CH2]CCC(C=C)CO + hydroxyl radical, [OH] | 391.4
C-O: [CH2]C(C=C)CCCO + hydroxyl radical, [OH] | 394.0
C-H: C=CC(CO)C[CH]CO + hydrogen atom, [H] | 406.3
C-C: vinyl radical, [CH]=C + OC[CH]CCCO | 407.2
C-H: C=CC([CH]CCO)CO + hydrogen atom, [H] | 410.4
O-H: C=CC(CO)CCC[O] + hydrogen atom, [H] | 430.6
O-H: C=CC(C[O])CCCO + hydrogen atom, [H] | 438.0
C-H: C=[C]C(CO)CCCO + hydrogen atom, [H] | 448.3
C-H: [CH]=CC(CO)CCCO + hydrogen atom, [H] | 464.8

## CS(=O)(=O)C1=CC(c2ccc(Cl)cc2)C1

C-S: methyl radical, [CH3] + O=[S](=O)C1=CC(c2ccc(Cl)cc2)C1 | 300.9
C-H: CS(=O)(=O)C1=C[C](c2ccc(Cl)cc2)C1 + hydrogen atom, [H] | 335.1
C-S: C[S](=O)=O + Clc1ccc(C2C=[C]C2)cc1 | 342.4
C-H: CS(=O)(=O)C1=CC(c2ccc(Cl)cc2)[CH]1 + hydrogen atom, [H] | 390.2
C-C: CS(=O)(=O)C1=C[CH]C1 + Clc1cc[c]cc1 | 393.8
C-Cl: CS(=O)(=O)C1=CC(c2cc[c]cc2)C1 + chlorine atom, [Cl] | 406.3
C-H: [CH2]S(=O)(=O)C1=CC(c2ccc(Cl)cc2)C1 + hydrogen atom, [H] | 436.3
C-H: CS(=O)(=O)C1=CC(c2[c]cc(Cl)cc2)C1 + hydrogen atom, [H] | 472.6
C-H: CS(=O)(=O)C1=[C]C(c2ccc(Cl)cc2)C1 + hydrogen atom, [H] | 474.1
C-H: CS(=O)(=O)C1=CC(c2c[c]c(Cl)cc2)C1 + hydrogen atom, [H] | 479.4